# Conformers of CO[C@@]1(C(F)(F)F)C[C@H](C(=O)CC(C)(C)C)[C@H]1S (calculated, gas phase, atoms numbered as in the SMILES, hydrogens last, machine-learned potential, ±0.1 kcal/mol)

conformer: shape | ΔE (kcal/mol)
- 1: C1-O2-C3-C4 -64°; O2-C3-C4-F5 74°; C8-C9-C10-O11 -14°; C9-C10-C12-C13 167°; C10-C12-C13-C14 -59° | 0.00
- 2: C1-O2-C3-C4 -62°; O2-C3-C4-F5 -46°; C8-C9-C10-O11 -81°; C9-C10-C12-C13 98°; C10-C12-C13-C14 64° | 0.56
- 3: C1-O2-C3-C4 46°; O2-C3-C4-F5 169°; C8-C9-C10-O11 -12°; C9-C10-C12-C13 164°; C10-C12-C13-C14 65° | 1.16
- 4: C1-O2-C3-C4 46°; O2-C3-C4-F5 169°; C8-C9-C10-O11 -13°; C9-C10-C12-C13 169°; C10-C12-C13-C14 64° | 1.16
- 5: C1-O2-C3-C4 47°; O2-C3-C4-F5 48°; C8-C9-C10-O11 -79°; C9-C10-C12-C13 97°; C10-C12-C13-C14 -178° | 1.40